A relaxed molecule: calculated positions (pm); atoms in the order of the SMILES, hydrogens last

# C=CC[C@H](Br)CP(C)C

Angles: C1–C2–C3 124°, C2–C3–C4 114°, C3–C4–Br5 110°, C3–C4–C6 115°, Br5–C4–C6 109°, C4–C6–P7 113°, C6–P7–C8 97°, C6–P7–C9 99°, C8–P7–C9 99°

atom x y z
C1 208.2 231.2 4.6
C2 239.9 109.1 -38.1
C3 206.2 -16.2 36.6
C4 108.7 -107.8 -36.6
Br5 194.6 -179.4 -199.1
C6 -22.2 -42.1 -75.4
P7 -121.6 11.8 71.6
C8 -265.7 78.6 -20.4
C9 -191.5 -151.0 120.7
H10 154.8 245.8 97.7
H11 234.8 319.3 -52.0
H12 292.4 97.0 -132.1
H13 160.3 10.4 132.1
H14 297.0 -72.8 57.9
H15 91.3 -197.4 22.6
H16 -82.0 -110.6 -135.9
H17 -1.8 46.7 -135.4
H18 -237.5 171.6 -69.6
H19 -346.2 100.8 49.7
H20 -302.3 8.3 -95.3
H21 -113.8 -213.6 164.7
H22 -235.4 -203.5 35.6
H23 -268.2 -135.8 196.4